## Geometry and vibrations of NN(C(F)F)[C@@H](Nc1ccsn1)[C@H]1C[C@H]1CO, C9H14F2N4OS, computed (isolated molecules, Å, at the energy minimum)

Vibrational wavenumbers, cm⁻¹: 42, 51, 64, 87, 94, 109, 141, 161, 188, 207, 217, 257, 283, 312, 333, 350, 375, 411, 454, 468, 492, 568, 589, 626, 662, 665, 686, 728, 749, 764, 779, 784, 841, 851, 864, 878, 888, 894, 961, 1005, 1021, 1028, 1035, 1049, 1073, 1078, 1089, 1096, 1136, 1150, 1183, 1194, 1197, 1251, 1265, 1268, 1299, 1327, 1339, 1347, 1360, 1387, 1412, 1425, 1430, 1440, 1450, 1478, 1504, 1538, 1572, 1589, 1680, 3041, 3076, 3096, 3142, 3157, 3164, 3172, 3224, 3236, 3250, 3459, 3510, 3567, 3622
Zero-point energy: 648 kJ/mol
Entropy at 298.15 K (vibrations below 60 cm^-1 counted as 60): 537.2 J/(mol K)
Rotational constants (GHz): 0.535, 0.341, 0.259

31
NN(C(F)F)[C@@H](Nc1ccsn1)[C@H]1C[C@H]1CO
H -1.1997 0.0196 -3.6845
C -2.0481 0.1036 -1.7374
N -0.6069 -1.3113 1.1729
H 0.1330 -0.5904 2.9606
H -0.2533 0.9588 -2.5369
H -0.8592 0.6922 1.4911
F 1.5308 -1.6423 1.9932
N -0.3707 -2.2994 0.1768
H 0.6136 -2.5532 0.1786
C -0.8519 0.0541 -2.6511
H 0.7444 0.0051 -0.8678
C -0.7123 0.0475 0.6253
H 3.0857 1.0476 -0.8803
N 0.4661 0.5337 -0.0506
H -3.3700 1.7060 -0.8914
C -2.3504 1.3610 -0.9650
C 3.5871 1.9367 1.0392
C 2.7904 1.3253 0.1192
H -1.5989 2.1360 -1.0243
H -2.7750 -0.4072 0.2542
C -1.9608 0.1174 -0.2264
C 0.2064 -1.4567 2.3111
H 4.6153 2.2398 0.9316
H -2.9056 -0.4448 -2.1042
C 1.4924 1.0997 0.6728
H -0.3771 -1.5866 -1.6883
F -0.1429 -2.5845 2.9788
N 1.3140 1.5022 1.9163
O -0.0084 -1.0724 -2.4238
S 2.7105 2.1847 2.4754
H -0.8985 -3.1224 0.4348